Geometry (computed, gas phase, Å, at the energy minimum):

33
C10H18FN3O
C -1.443 -0.407 -0.801
H 1.374 -1.047 1.570
H -2.414 1.864 2.462
N -1.022 1.352 1.147
C 0.775 1.267 -1.039
H -2.759 -1.871 -1.648
C 2.025 1.378 -0.126
C -1.812 -1.385 -1.893
H -1.961 -0.820 -2.816
C -0.729 -2.419 -2.124
H 1.946 -1.017 -1.009
N -1.609 1.255 2.453
H 2.443 2.384 -0.173
H 0.681 -0.018 2.814
H -0.878 -2.946 -3.063
C 0.885 -1.247 -0.948
C 0.048 0.007 -0.622
F 1.482 2.211 2.051
H -0.964 1.594 3.160
H -2.079 0.476 -0.845
H 1.103 1.234 -2.079
H 0.736 -2.015 -0.185
N -1.355 -0.939 0.608
C 0.895 -0.084 1.747
H -2.181 -0.773 1.173
H -0.712 -3.149 -1.308
C -0.326 0.081 0.864
H 2.800 0.717 -0.514
H -0.359 2.116 1.147
H 0.131 2.140 -0.931
H 2.865 0.809 1.767
C 1.877 1.037 1.368
O 0.537 -1.786 -2.210

Structure: NN[C@]12C[C@H](F)CC[C@@]13COCC[C@H]3N2

33
C10H18FN3O
H -0.525 1.628 -1.600
C -0.627 0.591 3.100
H 1.264 0.548 1.810
C -0.368 1.761 2.116
H -2.279 -0.621 0.511
C -0.105 -1.185 1.442
C 0.169 -1.968 -1.412
N 1.314 1.460 -0.045
H 0.087 2.583 2.671
H 1.372 2.343 -2.372
C 0.545 1.052 1.155
F 0.232 -2.622 -2.643
C -1.283 -1.412 -1.297
H -1.285 2.111 1.641
H -1.916 -2.277 -1.094
H 0.912 -1.393 1.788
C -0.183 -0.068 0.383
H 1.819 -0.857 -2.303
H -1.477 0.792 3.747
C 0.750 0.293 -0.810
H -1.986 0.585 -0.726
N 0.052 0.876 -1.965
C 1.372 -0.982 -1.319
H 0.267 0.485 3.725
N 1.078 1.460 -2.779
O -0.931 -0.676 2.503
H 0.310 -2.755 -0.671
H -1.538 -1.044 -2.285
H 0.676 1.635 -3.688
H -0.588 -2.119 1.164
C -1.562 -0.287 -0.235
H 2.120 -1.380 -0.633
H 2.312 1.443 0.121

Structure: NN[C@]12C[C@H](F)CC[C@@]13COCC[C@@H]3N2